**Bond lengths and angles, computed (isolated molecules, atoms numbered as in the SMILES, hydrogens last)**

CS[P@@H]Cc1cccs1:

| bond | length (Å) |
| --- | --- |
| C1-S2 | 1.815 |
| S2-P3 | 2.099 |
| P3-C4 | 1.869 |
| C4-C5 | 1.490 |
| C5:C6 | 1.369 |
| C6:C7 | 1.423 |
| C7:C8 | 1.365 |
| C8:S9 | 1.714 |
| S9:C5 | 1.723 |
| C1-H10 | 1.087 |
| C1-H11 | 1.088 |
| C1-H12 | 1.087 |
| P3-H13 | 1.413 |
| C4-H14 | 1.092 |
| C4-H15 | 1.088 |
| C6-H16 | 1.080 |
| C7-H17 | 1.079 |
| C8-H18 | 1.077 |

| angle | value (degrees) |
| --- | --- |
| C1-S2-P3 | 99.0 |
| S2-P3-C4 | 101.8 |
| P3-C4-C5 | 109.9 |
| C4-C5-C6 | 127.4 |
| C4-C5-S9 | 121.7 |
| C6-C5-S9 | 110.6 |
| C5-C6-C7 | 113.1 |
| C6-C7-C8 | 112.4 |
| C7-C8-S9 | 111.5 |
| C8-S9-C5 | 92.4 |

CP(C)COc1nncs1:

| bond | length (Å) |
| --- | --- |
| C1-P2 | 1.834 |
| P2-C3 | 1.834 |
| P2-C4 | 1.837 |
| C4-O5 | 1.447 |
| O5-C6 | 1.328 |
| C6:N7 | 1.296 |
| N7:N8 | 1.376 |
| N8:C9 | 1.294 |
| C9:S10 | 1.728 |
| S10:C6 | 1.733 |
| C1-H11 | 1.089 |
| C1-H12 | 1.089 |
| C1-H13 | 1.089 |
| C3-H14 | 1.089 |
| C3-H15 | 1.089 |
| C3-H16 | 1.089 |
| C4-H17 | 1.090 |
| C4-H18 | 1.090 |
| C9-H19 | 1.078 |

| angle | value (degrees) |
| --- | --- |
| C1-P2-C3 | 100.1 |
| C1-P2-C4 | 99.6 |
| C3-P2-C4 | 99.6 |
| P2-C4-O5 | 111.4 |
| C4-O5-C6 | 114.7 |
| O5-C6-N7 | 125.8 |
| O5-C6-S10 | 118.9 |
| N7-C6-S10 | 115.3 |
| C6-N7-N8 | 111.6 |
| N7-N8-C9 | 112.5 |
| N8-C9-S10 | 115.0 |
| C9-S10-C6 | 85.5 |

CO[C@@H](O)CN(C)C:

| bond | length (Å) |
| --- | --- |
| C1-O2 | 1.416 |
| O2-C3 | 1.407 |
| C3-O4 | 1.394 |
| C3-C5 | 1.524 |
| C5-N6 | 1.458 |
| N6-C7 | 1.454 |
| N6-C8 | 1.459 |
| C1-H9 | 1.086 |
| C1-H10 | 1.094 |
| C1-H11 | 1.089 |
| C3-H12 | 1.095 |
| O4-H13 | 0.971 |
| C5-H14 | 1.097 |
| C5-H15 | 1.089 |
| C7-H16 | 1.099 |
| C7-H17 | 1.088 |
| C7-H18 | 1.089 |
| C8-H19 | 1.089 |
| C8-H20 | 1.100 |
| C8-H21 | 1.085 |

| angle | value (degrees) |
| --- | --- |
| C1-O2-C3 | 112.1 |
| O2-C3-O4 | 112.5 |
| O2-C3-C5 | 108.3 |
| O4-C3-C5 | 110.0 |
| C3-C5-N6 | 110.7 |
| C5-N6-C7 | 111.3 |
| C5-N6-C8 | 111.9 |
| C7-N6-C8 | 109.9 |

C#Cc1cccc(NCCc2ccccc2)c1:

| bond | length (Å) |
| --- | --- |
| C1#C2 | 1.207 |
| C2-C3 | 1.432 |
| C3:C4 | 1.395 |
| C4:C5 | 1.390 |
| C5:C6 | 1.385 |
| C6:C7 | 1.402 |
| C7-N8 | 1.390 |
| N8-C9 | 1.450 |
| C9-C10 | 1.536 |
| C10-C11 | 1.502 |
| C11:C12 | 1.395 |
| C12:C13 | 1.390 |
| C13:C14 | 1.391 |
| C14:C15 | 1.390 |
| C15:C16 | 1.391 |
| C7:C17 | 1.396 |
| C17:C3 | 1.399 |
| C16:C11 | 1.395 |
| C1-H18 | 1.061 |
| C4-H19 | 1.079 |
| C5-H20 | 1.081 |
| C6-H21 | 1.083 |
| N8-H22 | 1.008 |
| C9-H23 | 1.090 |
| C9-H24 | 1.090 |
| C10-H25 | 1.090 |
| C10-H26 | 1.092 |
| C12-H27 | 1.083 |
| C13-H28 | 1.081 |
| C14-H29 | 1.081 |
| C15-H30 | 1.081 |
| C16-H31 | 1.083 |
| C17-H32 | 1.080 |

| angle | value (degrees) |
| --- | --- |
| C1-C2-C3 | 179.8 |
| C2-C3-C4 | 120.1 |
| C2-C3-C17 | 119.4 |
| C4-C3-C17 | 120.5 |
| C3-C4-C5 | 118.9 |
| C4-C5-C6 | 120.8 |
| C5-C6-C7 | 120.8 |
| C6-C7-N8 | 119.2 |
| C6-C7-C17 | 118.5 |
| N8-C7-C17 | 122.3 |
| C7-N8-C9 | 120.7 |
| N8-C9-C10 | 114.4 |
| C9-C10-C11 | 111.3 |
| C10-C11-C12 | 120.7 |

C=C(C(=O)NC(C)=O)c1c(C)cccc1N:

| bond | length (Å) |
| --- | --- |
| C1=C2 | 1.336 |
| C2-C3 | 1.509 |
| C3=O4 | 1.213 |
| C3-N5 | 1.379 |
| N5-C6 | 1.401 |
| C6-C7 | 1.497 |
| C6=O8 | 1.210 |
| C2-C9 | 1.487 |
| C9:C10 | 1.403 |
| C10-C11 | 1.503 |
| C10:C12 | 1.392 |
| C12:C13 | 1.391 |
| C13:C14 | 1.384 |
| C14:C15 | 1.398 |
| C15-N16 | 1.393 |
| C15:C9 | 1.404 |
| C1-H17 | 1.081 |
| C1-H18 | 1.081 |
| N5-H19 | 1.011 |
| C7-H20 | 1.087 |
| C7-H21 | 1.087 |
| C7-H22 | 1.085 |
| C11-H23 | 1.091 |
| C11-H24 | 1.087 |
| C11-H25 | 1.090 |
| C12-H26 | 1.081 |
| C13-H27 | 1.081 |
| C14-H28 | 1.082 |
| N16-H29 | 1.006 |
| N16-H30 | 1.007 |

| angle | value (degrees) |
| --- | --- |
| C1-C2-C3 | 117.1 |
| C1-C2-C9 | 122.9 |
| C3-C2-C9 | 120.0 |
| C2-C3-O4 | 122.4 |
| C2-C3-N5 | 113.5 |
| O4-C3-N5 | 124.1 |
| C3-N5-C6 | 129.4 |
| N5-C6-C7 | 118.5 |
| N5-C6-O8 | 117.9 |
| C7-C6-O8 | 123.6 |
| C2-C9-C10 | 120.6 |
| C2-C9-C15 | 119.0 |
| C10-C9-C15 | 120.3 |
| C9-C10-C11 | 120.2 |

COC(=O)C/C=C/C(=O)CCc1ccccc1:

| bond | length (Å) |
| --- | --- |
| C1-O2 | 1.433 |
| O2-C3 | 1.339 |
| C3=O4 | 1.204 |
| C3-C5 | 1.510 |
| C5-C6 | 1.492 |
| C6=C7 | 1.336 |
| C7-C8 | 1.480 |
| C8=O9 | 1.217 |
| C8-C10 | 1.515 |
| C10-C11 | 1.527 |
| C11-C12 | 1.506 |
| C12:C13 | 1.396 |
| C13:C14 | 1.390 |
| C14:C15 | 1.391 |
| C15:C16 | 1.390 |
| C16:C17 | 1.391 |
| C17:C12 | 1.394 |
| C1-H18 | 1.083 |
| C1-H19 | 1.086 |
| C1-H20 | 1.086 |
| C5-H21 | 1.088 |
| C5-H22 | 1.094 |
| C6-H23 | 1.082 |
| C7-H24 | 1.084 |
| C10-H25 | 1.091 |
| C10-H26 | 1.094 |
| C11-H27 | 1.089 |
| C11-H28 | 1.091 |
| C13-H29 | 1.083 |
| C14-H30 | 1.081 |
| C15-H31 | 1.081 |
| C16-H32 | 1.081 |
| C17-H33 | 1.081 |

| angle | value (degrees) |
| --- | --- |
| C1-O2-C3 | 114.6 |
| O2-C3-O4 | 123.9 |
| O2-C3-C5 | 110.7 |
| O4-C3-C5 | 125.4 |
| C3-C5-C6 | 112.2 |
| C5-C6-C7 | 123.4 |
| C6-C7-C8 | 124.6 |
| C7-C8-O9 | 119.3 |
| C7-C8-C10 | 119.2 |
| O9-C8-C10 | 121.5 |
| C8-C10-C11 | 113.0 |
| C10-C11-C12 | 112.1 |
| C11-C12-C13 | 120.0 |
| C11-C12-C17 | 121.4 |